## Computed conformers (isolated molecules, atoms numbered as in the SMILES, hydrogens last, ±0.004 eV)

### FCCC(=S)CF

conformer: shape | ΔE (eV)
1: F1-C2-C3-C4 -57°; C2-C3-C4-S5 122°; C3-C4-C6-F7 -32° | 0.000
2: F1-C2-C3-C4 180°; C2-C3-C4-S5 -93°; C3-C4-C6-F7 -18° | 0.027
3: F1-C2-C3-C4 -69°; C2-C3-C4-S5 -159°; C3-C4-C6-F7 -64° | 0.139

### Fc1ccc(C(=S)CC(F)(F)F)cc1

1: C4-C5-C6-S7 166°; C5-C6-C8-C9 -78°; C6-C8-C9-F10 -57° | 0.000
2: C4-C5-C6-S7 176°; C5-C6-C8-C9 89°; C6-C8-C9-F10 62° | 0.001

### Fc1ccc(C(=S)COC(F)(F)F)cc1

1: C4-C5-C6-S7 -157°; C5-C6-C8-O9 42°; C6-C8-O9-C10 82°; C8-O9-C10-F11 -178° | 0.000
2: C4-C5-C6-S7 17°; C5-C6-C8-O9 55°; C6-C8-O9-C10 -167°; C8-O9-C10-F11 -176° | 0.001
3: C4-C5-C6-S7 -146°; C5-C6-C8-O9 -145°; C6-C8-O9-C10 89°; C8-O9-C10-F11 -53° | 0.119

### Fc1ccc(C(=S)CS)cc1

1: C4-C5-C6-S7 -10°; C5-C6-C8-S9 82°; C6-C8-S9-H16 59° | 0.000
2: C4-C5-C6-S7 20°; C5-C6-C8-S9 71°; C6-C8-S9-H16 -65° | 0.036
3: C4-C5-C6-S7 -7°; C5-C6-C8-S9 81°; C6-C8-S9-H16 179° | 0.089

### Fc1ccc(C(=S)Cc2ccc(Cl)cc2)cc1

1: C4-C5-C6-S7 -174°; C5-C6-C8-C9 67°; C6-C8-C9-C10 -138° | 0.000
2: C4-C5-C6-S7 176°; C5-C6-C8-C9 75°; C6-C8-C9-C10 47° | 0.001
3: C4-C5-C6-S7 169°; C5-C6-C8-C9 -64°; C6-C8-C9-C10 141° | 0.002
4: C4-C5-C6-S7 14°; C5-C6-C8-C9 63°; C6-C8-C9-C10 45° | 0.003
5: C4-C5-C6-S7 27°; C5-C6-C8-C9 74°; C6-C8-C9-C10 76° | 0.020

### N#CC(=S)CC1CC1

1: C2-C3-C5-C6 64°; C3-C5-C6-C7 148° | 0.000
2: C2-C3-C5-C6 83°; C3-C5-C6-C7 -24° | 0.083